## Computed enthalpies of isomers (gas phase, 298.15 K, ±0.011 eV)

### C12H15NO2

isomer	ΔH relative to the lowest isomer listed (eV)
CC(=O)N[C@@H](O)/C=C\Cc1ccccc1	0.077
CC(=O)N[C@@H](O)/C=C/Cc1ccccc1	0.000

### C6H15NO3SSi

isomer	ΔH relative to the lowest isomer listed (eV)
C[S@@](=O)N[C@@H](C(=O)O)[Si](C)(C)C	0.044
C[S@@](=O)N[C@H](C(=O)O)[Si](C)(C)C	0.000

### C11H18N2OS

isomer	ΔH relative to the lowest isomer listed (eV)
N#C[C@@H]1CN[C@@H](CO)[C@@H]2SCCCC[C@@H]21	0.104
N#C[C@@H]1CN[C@@H](CO)[C@H]2SCCCC[C@@H]21	0.043
N#C[C@@H]1CN[C@@H](CO)[C@@H]2SCCCC[C@H]21	0.027
N#C[C@@H]1CN[C@@H](CO)[C@H]2SCCCC[C@H]21	0.000